## Electron affinities of radicals, calculated (gas phase, 298.15 K, from a machine-learned potential, ±2 kJ/mol)

radical	anion	electron affinity (kJ/mol)
C=CCCC(=N[CH]C=O)OC	C=CCCC(=N[CH-]C=O)OC	166
[CH2]C(=O)CCN=C(CCC=C)OC	C=CCCC(=NCCC([CH2-])=O)OC	181
C=CCCC(=NC[CH]C(C)=O)OC	C=CCCC(=NC[CH-]C(C)=O)OC	213
[C]#CCN=C(C)OC	[C-]#CCN=C(C)OC	298
[C]#CCN=C(Cc1ccco1)OC	[C-]#CCN=C(Cc1ccco1)OC	316
C=CCCN=C(CB([O])O)OC	C=CCCN=C(CB([O-])O)OC	321
[C]#CCCN=C(COC(F)(F)F)OC	[C-]#CCCN=C(COC(F)(F)F)OC	325